Tautomers (calculated, isolated molecules, 298.15 K, from a machine-learned potential, ±0.018 eV)

tautomer A: tautomer B; ΔH (A to B) (eV); ΔG (A to B) (eV)
OC=C(O)CC1CCC1: O=C(CO)CC1CCC1; -0.433; -0.427
O=CC(O)CC1CCC1: O=C(CO)CC1CCC1; -0.166; -0.175
OCC(O)=CC1CCC1: O=C(CO)CC1CCC1; -0.501; -0.505
NC(S)=NF: NC(=S)NF; -0.074; -0.058
N=C(S)NF: NC(=S)NF; -0.577; -0.560